Electron affinities of radicals, computed (gas phase, 298.15 K, ±0.6 kcal/mol)

radical	anion	electron affinity (kcal/mol)
[CH2]C(=O)Nc1ccccc1CN	[CH2-]C(=O)Nc1ccccc1CN	42.1
[CH2]C(=O)Nc1ccccc1N(C)C	[CH2-]C(=O)Nc1ccccc1N(C)C	42.7
[CH2]C(=O)Nc1ccccc1Cc1ccccc1	[CH2-]C(=O)Nc1ccccc1Cc1ccccc1	43.8
[CH2]C(=O)Nc1ccccc1C1CC1	[CH2-]C(=O)Nc1ccccc1C1CC1	43.9
[CH2]C(=O)Nc1ccccc1C(C)(C)C	[CH2-]C(=O)Nc1ccccc1C(C)(C)C	44.8
[CH2]C(=O)Nc1ccccc1F	[CH2-]C(=O)Nc1ccccc1F	46.4
[CH2]C(=O)Nc1ccccc1C(C)=O	[CH2-]C(=O)Nc1ccccc1C(C)=O	46.8
[CH2]C(=O)Nc1ccccc1C(F)(F)F	[CH2-]C(=O)Nc1ccccc1C(F)(F)F	50.2
CC(=O)[N]c1ccccc1N(C)C	CC(=O)[N-]c1ccccc1N(C)C	57.4
CC(=O)[N]c1ccccc1C1CC1	CC(=O)[N-]c1ccccc1C1CC1	59.7
CC(=O)[N]c1ccccc1C(C)(C)C	CC(=O)[N-]c1ccccc1C(C)(C)C	61.6
[CH2]C(=O)c1ccccc1NC(C)=O	[CH2-]C(=O)c1ccccc1NC(C)=O	61.6
CC(=O)[N]c1ccccc1Cc1ccccc1	CC(=O)[N-]c1ccccc1Cc1ccccc1	63.9
CC(=O)[N]c1ccccc1F	CC(=O)[N-]c1ccccc1F	64.3
CC(=O)[N]c1ccccc1CN	CC(=O)[N-]c1ccccc1CN	65.1
CC(=O)[N]c1ccccc1C(C)=O	CC(=O)[N-]c1ccccc1C(C)=O	69.6
CC(=O)[N]c1ccccc1C(F)(F)F	CC(=O)[N-]c1ccccc1C(F)(F)F	70.3